## Computed reaction energies (isolated molecules, 298.15 K, ±0.6 kcal/mol)

reaction	heat of reaction (kcal/mol)
2-propanol (CC(C)O) + O=COCF -> CC(O)C(=O)OCF + methane (C)	-9.0
lactic acid (CC(O)C(=O)O) + OCF -> CC(O)C(=O)OCF + water (O)	0.4
NC(Cl)n1nnc(Cl)n1 + hydrogen chloride (Cl) -> NCn1nnc(Cl)n1 + chlorine (ClCl)	27.0
N#CC(N)C(Cl)C(F)F + hydrogen chloride (Cl) -> N#CC(N)CC(F)F + chlorine (ClCl)	26.0
N#CC(N)(Cl)CC(F)F + hydrogen chloride (Cl) -> N#CC(N)CC(F)F + chlorine (ClCl)	26.8
NCN1CCC(CCl)C1 + hydrogen chloride (Cl) -> CC1CCN(CN)C1 + chlorine (ClCl)	29.6
CC1(Cl)CCN(CN)C1 + hydrogen chloride (Cl) -> CC1CCN(CN)C1 + chlorine (ClCl)	32.6
OCCc1nnc(Cl)[nH]1 + hydrogen chloride (Cl) -> OCCc1nnc[nH]1 + chlorine (ClCl)	26.2
CCc1nnc[nH]1 + methanol (CO) -> OCCc1nnc[nH]1 + methane (C)	-8.9
COC(=S)CC(O)OC -> COC(=S)CC=O + methanol (CO)	14.7
O=CCC(=S)OCCl + hydrogen chloride (Cl) -> COC(=S)CC=O + chlorine (ClCl)	26.9
CC=CN(C)CN + methylamine (CN) -> CN(C=CCN)CN + methane (C)	-4.8
CN(CN)C1CC=CCC1CN -> CN(C=CCN)CN + 1,3-butadiene (C=CC=C)	32.0
CCCC(Cl)OC=O + hydrogen chloride (Cl) -> CCCCOC=O + chlorine (ClCl)	29.9
CCCCOC(=O)O + water (O) -> CCCCOC=O + hydrogen peroxide (OO)	81.4